# Enthalpies of isomers of C12H19F3N4O4, calculated (gas phase, 298.15 K, machine-learned potential, ±0.3 kcal/mol)

isomer	ΔH relative to the lowest isomer listed (kcal/mol)
N[C@H](C=O)O[C@H](O[C@H]1CN1)[C@]12CCN[C@@H]1[C@@H](OC(F)(F)F)CN2	16.8
N[C@H](C=O)O[C@H](O[C@H]1CN1)[C@]12CCN[C@@H]1[C@H](OC(F)(F)F)CN2	16.5
N[C@H](C=O)O[C@H](O[C@H]1CN1)[C@]12CCN[C@H]1[C@H](OC(F)(F)F)CN2	0.0